Computed tautomeric equilibria (gas phase, 298.15 K, ±0.6 kcal/mol):

tautomer A: tautomer B, ΔH (A to B) (kcal/mol), ΔG (A to B) (kcal/mol), B at equilibrium (%)
- Nc1ccc(C(CC2CO2)N=O)cc1: Nc1ccc(C(CC2CO2)=NO)cc1, -18.9, -18.2, >99
- N=C1C=CC(=C(CC2CO2)NO)C=C1: Nc1ccc(C(CC2CO2)=NO)cc1, -29.8, -30.4, >99
- Nc1ccc(C(=CC2CO2)NO)cc1: Nc1ccc(C(CC2CO2)=NO)cc1, -13.4, -13.2, >99